Bond dissociation enthalpies, computed (isolated molecules, 298.15 K, some bonds left out, ±0.6 kcal/mol):

CC(=O)CC(CO)CC(F)(F)F

| bond | radicals formed | bond dissociation enthalpy (kcal/mol) |
| --- | --- | --- |
| C-C | [CH2]C(C)=O + OC[CH]CC(F)(F)F | 85.0 |
| C-C | acetyl radical, C[C]=O + [CH2]C(CO)CC(F)(F)F | 85.7 |
| C-C | methyl radical, [CH3] + O=[C]CC(CO)CC(F)(F)F | 86.5 |
| C-C | CC(=O)C[CH]CC(F)(F)F + [CH2]O | 87.2 |
| C-C | CC(=O)C[CH]CO + [CH2]C(F)(F)F | 91.4 |
| C-H | CC(=O)[CH]C(CO)CC(F)(F)F + hydrogen atom, [H] | 92.5 |
| C-H | CC(=O)C[C](CO)CC(F)(F)F + hydrogen atom, [H] | 96.5 |
| C-H | [CH2]C(=O)CC(CO)CC(F)(F)F + hydrogen atom, [H] | 96.6 |
| C-O | [CH2]C(CC(C)=O)CC(F)(F)F + hydroxyl radical, [OH] | 96.8 |
| C-C | [CH2]C(CO)CC(C)=O + F[C](F)F | 101.5 |
| C-H | CC(=O)CC([CH]C(F)(F)F)CO + hydrogen atom, [H] | 101.7 |
| O-H | CC(=O)CC(C[O])CC(F)(F)F + hydrogen atom, [H] | 106.1 |
| C-F | CC(=O)CC(CO)C[C](F)F + fluorine atom, [F] | 128.0 |

COC(=O)c1ccc(C(N)=O)cc1

| bond | radicals formed | bond dissociation enthalpy (kcal/mol) |
| --- | --- | --- |
| C-O | methyl radical, [CH3] + NC(=O)c1ccc(C([O])=O)cc1 | 88.2 |
| C-N | COC(=O)c1ccc([C]=O)cc1 + amino radical, [NH2] | 98.5 |
| C-H | [CH2]OC(=O)c1ccc(C(N)=O)cc1 + hydrogen atom, [H] | 99.3 |
| C-C | COC(=O)c1cc[c]cc1 + N[C]=O | 100.2 |
| C-O | methoxy radical, C[O] + NC(=O)c1ccc([C]=O)cc1 | 101.0 |
| C-C | CO[C]=O + NC(=O)c1cc[c]cc1 | 107.6 |
| N-H | COC(=O)c1ccc(C([NH])=O)cc1 + hydrogen atom, [H] | 110.7 |
| C-H | COC(=O)c1c[c]c(C(N)=O)cc1 + hydrogen atom, [H] | 111.2 |
| C-H | COC(=O)c1[c]cc(C(N)=O)cc1 + hydrogen atom, [H] | 113.9 |

COC(=O)C(Oc1nccc(S(N)(=O)=O)n1)c1ccccc1

| bond | radicals formed | bond dissociation enthalpy (kcal/mol) |
| --- | --- | --- |
| C-O | COC(=O)[CH]c1ccccc1 + NS(=O)(=O)c1ccnc([O])n1 | 66.6 |
| C-S | COC(=O)C(Oc1n[c]ccn1)c1ccccc1 + N[S](=O)=O | 77.6 |
| N-S | COC(=O)C(Oc1nccc([S](=O)=O)n1)c1ccccc1 + amino radical, [NH2] | 78.6 |
| C-C | CO[C]=O + NS(=O)(=O)c1ccnc(O[CH]c2ccccc2)n1 | 79.8 |
| C-H | COC(=O)[C](Oc1nccc(S(N)(=O)=O)n1)c1ccccc1 + hydrogen atom, [H] | 83.6 |
| C-O | methyl radical, [CH3] + NS(=O)(=O)c1ccnc(OC(C([O])=O)c2ccccc2)n1 | 90.1 |
| C-C | COC(=O)[CH]Oc1nccc(S(N)(=O)=O)n1 + phenyl radical, [c]1ccccc1 | 96.8 |
| C-H | [CH2]OC(=O)C(Oc1nccc(S(N)(=O)=O)n1)c1ccccc1 + hydrogen atom, [H] | 99.9 |
| C-O | methoxy radical, C[O] + NS(=O)(=O)c1ccnc(OC([C]=O)c2ccccc2)n1 | 101.3 |
| C-H | COC(=O)C(Oc1n[c]cc(S(N)(=O)=O)n1)c1ccccc1 + hydrogen atom, [H] | 107.6 |
| N-H | COC(=O)C(Oc1nccc(S([NH])(=O)=O)n1)c1ccccc1 + hydrogen atom, [H] | 108.4 |
| C-O | COC(=O)C([O])c1ccccc1 + NS(=O)(=O)c1ccn[c]n1 | 111.7 |
| C-H | COC(=O)C(Oc1nccc(S(N)(=O)=O)n1)c1cc[c]cc1 + hydrogen atom, [H] | 113.0 |
| C-H | COC(=O)C(Oc1nccc(S(N)(=O)=O)n1)c1c[c]ccc1 + hydrogen atom, [H] | 113.0 |
| C-H | COC(=O)C(Oc1nccc(S(N)(=O)=O)n1)c1[c]cccc1 + hydrogen atom, [H] | 113.2 |
| C-H | COC(=O)C(Oc1nc[c]c(S(N)(=O)=O)n1)c1ccccc1 + hydrogen atom, [H] | 118.2 |

COCCN=C=S

| bond | radicals formed | bond dissociation enthalpy (kcal/mol) |
| --- | --- | --- |
| C-N | [CH2]COC + [N]=C=S | 74.8 |
| C-C | [CH2]OC + [CH2]N=C=S | 77.8 |
| C-O | methyl radical, [CH3] + [O]CCN=C=S | 85.1 |
| C-O | methoxy radical, C[O] + [CH2]CN=C=S | 86.9 |
| C-H | COC[CH]N=C=S + hydrogen atom, [H] | 91.2 |
| C-H | CO[CH]CN=C=S + hydrogen atom, [H] | 94.7 |
| C-H | [CH2]OCCN=C=S + hydrogen atom, [H] | 97.1 |

N#Cc1cccc(CCO)c1

| bond | radicals formed | bond dissociation enthalpy (kcal/mol) |
| --- | --- | --- |
| C-C | [CH2]c1cccc(C#N)c1 + [CH2]O | 75.6 |
| C-H | N#Cc1cccc([CH]CO)c1 + hydrogen atom, [H] | 90.1 |
| C-O | [CH2]Cc1cccc(C#N)c1 + hydroxyl radical, [OH] | 95.2 |
| C-H | N#Cc1cccc(C[CH]O)c1 + hydrogen atom, [H] | 95.6 |
| C-C | N#Cc1c[c]ccc1 + [CH2]CO | 104.6 |
| O-H | N#Cc1cccc(CC[O])c1 + hydrogen atom, [H] | 105.6 |
| C-H | N#Cc1cc[c]c(CCO)c1 + hydrogen atom, [H] | 113.1 |
| C-H | N#Cc1c[c]cc(CCO)c1 + hydrogen atom, [H] | 113.3 |
| C-H | N#Cc1[c]c(CCO)ccc1 + hydrogen atom, [H] | 114.4 |
| C-H | N#Cc1[c]ccc(CCO)c1 + hydrogen atom, [H] | 114.8 |
| C-C | [C]#N + OCCc1c[c]ccc1 | 133.4 |

CN(C)C=CCBr

| bond | radicals formed | bond dissociation enthalpy (kcal/mol) |
| --- | --- | --- |
| C-Br | [CH2]C=CN(C)C + bromine atom, [Br] | 56.2 |
| C-N | methyl radical, [CH3] + C[N]C=CCBr | 68.0 |
| C-H | CN(C)C=C[CH]Br + hydrogen atom, [H] | 86.1 |
| C-H | [CH2]N(C)C=CCBr + hydrogen atom, [H] | 91.6 |
| C-N | C[N]C + [CH]=CCBr | 97.6 |
| C-C | [CH]=CN(C)C + [CH2]Br | 103.0 |
| C-H | CN(C)[C]=CCBr + hydrogen atom, [H] | 106.4 |
| C-H | CN(C)C=[C]CBr + hydrogen atom, [H] | 111.6 |

Clc1ccc2ccc(Cc3ccccc3)cc2n1

| bond | radicals formed | bond dissociation enthalpy (kcal/mol) |
| --- | --- | --- |
| C-H | Clc1ccc2ccc([CH]c3ccccc3)cc2n1 + hydrogen atom, [H] | 82.8 |
| C-C | [CH2]c1ccc2ccc(Cl)nc2c1 + phenyl radical, [c]1ccccc1 | 90.3 |
| C-C | Clc1ccc2cc[c]cc2n1 + benzyl radical, [CH2]c1ccccc1 | 91.6 |
| C-Cl | chlorine atom, [Cl] + [c]1ccc2ccc(Cc3ccccc3)cc2n1 | 92.5 |
| C-H | Clc1ccc2ccc(Cc3c[c]ccc3)cc2n1 + hydrogen atom, [H] | 112.6 |
| C-H | Clc1ccc2ccc(Cc3[c]cccc3)cc2n1 + hydrogen atom, [H] | 112.6 |
| C-H | Clc1c[c]c2ccc(Cc3ccccc3)cc2n1 + hydrogen atom, [H] | 112.9 |
| C-H | Clc1ccc2[c]cc(Cc3ccccc3)cc2n1 + hydrogen atom, [H] | 112.9 |
| C-H | Clc1ccc2ccc(Cc3cc[c]cc3)cc2n1 + hydrogen atom, [H] | 112.9 |
| C-H | Clc1ccc2c[c]c(Cc3ccccc3)cc2n1 + hydrogen atom, [H] | 113.3 |
| C-H | Clc1[c]cc2ccc(Cc3ccccc3)cc2n1 + hydrogen atom, [H] | 114.6 |
| C-H | Clc1ccc2ccc(Cc3ccccc3)[c]c2n1 + hydrogen atom, [H] | 115.1 |

CC(=O)NC(O)C(=O)OCS(C)(=O)=O

| bond | radicals formed | bond dissociation enthalpy (kcal/mol) |
| --- | --- | --- |
| C-S | [CH2]OC(=O)C(O)NC(C)=O + C[S](=O)=O | 69.6 |
| C-S | CC(=O)NC(O)C(=O)OC[S](=O)=O + methyl radical, [CH3] | 74.4 |
| C-H | CC(=O)N[C](O)C(=O)OCS(C)(=O)=O + hydrogen atom, [H] | 81.8 |
| C-O | CC(=O)N[CH]C(=O)OCS(C)(=O)=O + hydroxyl radical, [OH] | 84.0 |
| C-N | CC([NH])=O + CS(=O)(=O)COC(=O)[CH]O | 86.0 |
| C-C | CC(=O)N[CH]O + CS(=O)(=O)CO[C]=O | 88.7 |
| C-O | CC(=O)NC(O)C([O])=O + [CH2]S(C)(=O)=O | 91.6 |
| C-C | methyl radical, [CH3] + CS(=O)(=O)COC(=O)C(O)N[C]=O | 94.2 |
| C-N | acetyl radical, C[C]=O + CS(=O)(=O)COC(=O)C([NH])O | 99.9 |
| C-H | CC(=O)NC(O)C(=O)O[CH]S(C)(=O)=O + hydrogen atom, [H] | 101.9 |
| C-H | [CH2]C(=O)NC(O)C(=O)OCS(C)(=O)=O + hydrogen atom, [H] | 102.5 |
| C-O | CC(=O)NC(O)[C]=O + CS(=O)(=O)C[O] | 103.7 |
| C-H | [CH2]S(=O)(=O)COC(=O)C(O)NC(C)=O + hydrogen atom, [H] | 104.9 |
| O-H | CC(=O)NC([O])C(=O)OCS(C)(=O)=O + hydrogen atom, [H] | 112.5 |
| N-H | CC(=O)[N]C(O)C(=O)OCS(C)(=O)=O + hydrogen atom, [H] | 112.6 |